Calculated positions (Å) and forces (eV/Å, ±0.009), distorted molecules. Atoms in the order of the SMILES, hydrogens last

**S[C@H](Br)CC[C@H]1CO1**

Energy above the relaxed shape: 7.01 eV

atom x y z Fx Fy Fz
S1 -0.16 2.87 -1.64 -1.79 -0.57 1.46
C2 0.18 1.21 -1.01 -23.03 7.06 -12.60
Br3 0.49 -0.12 -2.54 0.28 -0.07 -1.26
C4 -0.91 0.68 -0.44 -10.70 0.51 3.54
C5 -1.03 -0.63 0.20 6.41 -3.86 -0.01
C6 0.06 -0.53 1.31 2.61 -5.13 -0.73
C7 0.99 -1.85 1.63 -3.73 4.29 -6.38
O8 1.46 -0.57 0.91 -1.62 -1.48 0.72
H9 0.93 3.03 -2.26 2.11 0.24 -1.12
H10 0.91 1.04 -0.83 27.86 -5.31 8.97
H11 -1.89 0.57 -1.05 1.88 1.39 -0.26
H12 -1.31 1.52 0.34 0.79 -1.73 -1.05
H13 -0.61 -1.60 -0.62 -1.28 3.07 2.37
H14 -1.88 -1.02 0.66 -1.70 0.40 0.16
H15 -0.11 0.16 2.07 -0.36 1.00 1.34
H16 0.83 -2.68 0.91 0.11 0.72 0.59
H17 1.48 -2.04 2.45 2.18 -0.54 4.25

Bond to hydrogen, length, relaxed length, force on H away from its neighbour:
S1–H9 1.26 1.34 2.40
C2–H10 0.77 1.08 29.65
C4–H11 1.16 1.10 -1.58
C4–H12 1.21 1.09 -2.13
C5–H13 1.34 1.09 -4.08
C5–H14 1.04 1.09 1.31
C6–H15 1.04 1.09 1.70
C7–H16 1.11 1.08 -0.94
C7–H17 0.97 1.08 4.78

**CC(=O)NCN(C=O)Cc1ccccc1**

Energy above the relaxed shape: 6.48 eV

atom x y z Fx Fy Fz
C1 -1.10 3.85 -1.40 -3.45 4.17 0.94
C2 -0.64 2.68 -0.79 2.49 -4.65 4.83
O3 -0.76 2.37 0.57 0.74 1.48 -7.31
N4 0.04 1.87 -1.69 0.01 -2.55 15.11
C5 0.79 0.57 -1.15 -3.10 1.85 -0.72
N6 -0.23 -0.46 -1.30 1.07 -1.87 -3.44
C7 -0.53 -0.95 -2.60 4.33 4.97 -2.75
O8 0.02 -0.34 -3.75 -3.00 -3.31 6.32
C9 -0.87 -0.97 -0.12 -9.44 3.69 -6.06
C10 -0.10 -1.40 0.89 1.11 2.81 4.85
C11 0.50 -2.52 0.91 3.40 -7.16 -0.04
C12 1.25 -3.05 2.01 0.30 -1.08 -2.32
C13 1.49 -2.32 3.11 -3.81 4.67 -4.19
C14 0.94 -0.98 3.12 -1.63 -1.29 0.03
C15 0.12 -0.65 2.02 -0.67 5.41 4.06
H16 -1.99 4.17 -0.75 0.90 -0.32 -1.19
H17 -0.48 4.77 -1.34 0.26 -0.96 -0.01
H18 -1.44 3.73 -2.42 0.07 -0.13 -0.14
H19 0.17 1.90 -2.54 0.89 1.43 -11.21
H20 0.95 0.62 -0.05 0.45 0.59 -1.08
H21 1.62 0.44 -1.84 -0.07 -0.22 0.49
H22 -1.16 -1.81 -2.59 -0.55 -0.49 -0.37
H23 -1.72 -1.71 -0.52 2.12 0.86 0.89
H24 -1.69 -0.04 0.11 2.44 -2.28 0.41
H25 0.40 -3.15 0.04 0.07 -0.34 -0.08
H26 1.72 -4.03 1.83 -0.37 0.40 0.38
H27 1.97 -2.52 3.90 3.79 -2.45 5.52
H28 0.84 -0.40 4.10 0.61 -0.69 -1.83
H29 -0.41 0.41 2.21 1.03 -2.55 -1.11

Bond to hydrogen, length, relaxed length, force on H away from its neighbour:
C1–H16 1.15 1.09 -1.46
C1–H17 1.11 1.09 -0.65
C1–H18 1.08 1.09 0.12
N4–H19 0.86 1.01 11.26
C5–H20 1.11 1.08 -0.98
C5–H21 1.09 1.09 -0.34
C7–H22 1.07 1.10 0.72
C9–H23 1.20 1.09 -2.34
C9–H24 1.26 1.09 -3.19
C11–H25 1.08 1.08 0.26
C12–H26 1.10 1.08 -0.58
C13–H27 0.95 1.08 7.05
C14–H28 1.14 1.08 -1.97
C15–H29 1.20 1.08 -2.88